Computed positions (Å) and forces (eV/Å, ±0.009), a distorted molecule. Atoms in the order of the SMILES, hydrogens last

CC(=O)[C@H](N)C(=O)NCc1ccccc1:

Energy above the relaxed shape: 0.934 eV

atom x y z Fx Fy Fz
C1 -2.655 -0.156 3.459 -0.064 -0.002 0.008
C2 -2.836 0.647 2.208 -0.024 -0.415 0.493
O3 -3.925 0.962 1.782 0.031 -0.044 0.104
C4 -1.576 1.110 1.461 -0.604 -2.076 1.036
N5 -2.012 1.866 0.379 4.557 6.580 -1.106
C6 -0.830 -0.129 0.929 0.121 -0.245 0.234
O7 -0.299 -0.926 1.690 0.089 -0.062 0.028
N8 -0.846 -0.238 -0.408 0.108 -0.079 -0.032
C9 -0.137 -1.296 -1.102 0.013 -0.023 0.044
C10 1.250 -0.883 -1.526 -0.001 0.001 0.006
C11 2.251 -0.722 -0.566 -0.011 -0.007 0.031
C12 3.524 -0.315 -0.944 0.023 0.012 0.024
C13 3.811 -0.066 -2.283 -0.023 -0.014 -0.039
C14 2.820 -0.229 -3.243 0.038 0.016 0.017
C15 1.544 -0.634 -2.863 -0.013 -0.009 -0.002
H16 -3.620 -0.513 3.805 0.010 0.000 0.018
H17 -2.207 0.484 4.221 0.004 0.002 0.022
H18 -1.960 -0.974 3.285 0.002 0.006 -0.006
H19 -0.899 1.542 2.202 -0.064 0.308 -0.213
H20 -2.928 2.183 0.421 -2.354 -0.028 0.517
H21 -1.472 2.937 0.545 -1.775 -3.851 -1.154
H22 -1.211 0.567 -0.898 -0.054 -0.070 0.016
H23 -0.722 -1.589 -1.972 -0.005 0.004 -0.008
H24 -0.087 -2.141 -0.418 0.007 -0.004 -0.004
H25 2.021 -0.919 0.474 0.001 0.002 -0.020
H26 4.295 -0.195 -0.194 -0.015 -0.005 -0.014
H27 4.803 0.247 -2.576 0.010 0.007 -0.003
H28 3.038 -0.040 -4.285 -0.003 -0.002 0.000
H29 0.773 -0.762 -3.612 -0.001 0.000 0.001